Geometry (calculated, gas phase, Å, at the energy minimum)

**NCc1cnc(C(F)(F)F)c([N+](=O)[O-])n1, C6H5F3N4O2**

Rotational constants (GHz): 0.978, 0.439, 0.334

20
C6H5F3N4O2
C -1.1652 0.4950 -0.2277
F -1.1986 -1.2951 -3.3654
N 2.7128 -0.7919 2.0686
F -2.8566 -0.3708 -2.3557
H 2.0177 1.1643 2.0960
C -0.7275 -0.1187 -1.3954
H 2.2308 -0.9913 -0.3841
H 0.9285 0.0717 2.9255
N -2.4865 1.1432 -0.1351
C 0.7749 0.0367 0.8247
F -1.4263 0.8406 -3.4256
H 3.4131 -0.5157 2.7406
N -0.4491 0.5656 0.8714
O -2.6767 2.0756 -0.8991
O -3.2584 0.7074 0.6965
C -1.5620 -0.2373 -2.6565
N 0.4877 -0.6511 -1.4408
C 1.2389 -0.5679 -0.3457
C 1.6065 0.1537 2.0724
H 2.3959 -1.7142 2.3354

**N[C@H]1NC[C@H](C=O)CN1C[C@@H](N)c1nnns1, C8H15N7OS**

Rotational constants (GHz): 0.628, 0.278, 0.261

32
C8H15N7OS
H 0.7020 2.0513 -0.8441
H -1.4607 2.8767 -0.3967
H -0.3067 1.6394 1.8382
C 1.9569 0.1786 1.4580
H 2.2802 0.1781 -0.6612
N -2.7154 -0.7549 0.6052
N -1.8050 -1.8185 -2.7191
N -2.7075 -2.7888 1.5226
H 1.8848 2.0362 2.6019
H 0.3539 -1.3820 -1.6710
C -1.6901 -0.8252 -1.6493
N 0.3586 2.0413 1.1845
O 4.1745 -0.6472 1.0397
H 1.3155 -0.3254 2.1899
C 1.7106 1.6870 1.5845
C -0.2020 -0.4538 -1.5249
H -2.2677 0.0821 -1.8171
H 0.0487 0.2208 -2.3558
C 0.0191 1.5484 -0.1390
H -2.7688 -1.9102 -3.0142
H 1.6795 -1.3499 -0.0244
N 0.1927 0.0958 -0.2364
C 1.5787 -0.2692 0.0606
H 3.6858 0.1099 2.8337
S -2.0374 -3.0802 0.0113
H -1.9747 1.4086 0.1301
N -1.3324 1.8791 -0.5020
C 3.3803 -0.1515 1.8033
N -3.0011 -1.5534 1.6657
C -2.1753 -1.4348 -0.3748
H -1.2837 -1.5072 -3.5296
H 2.4067 2.2190 0.9303